**Bonds broken and formed (calculated, gas phase, 298.15 K, bond dissociation enthalpies in kJ/mol, from a machine-learned potential, ±1.9 kJ/mol)**

CCCC(C)C(N)=O + N → CN + CCC(C)C(N)=O; broken C-C in CCCC(C)C(N)=O 376.0, N-H in N 448.6; formed C-N in CN 352.4, C-H in CCC(C)C(N)=O 426.0; ΔH 824.6 - 778.4 = 46.2 kJ/mol

CCCC(C)CC + Cl → CCCCl + CCCC; broken C-C in CCCC(C)CC 362.1, Cl-H in Cl 431.1; formed C-Cl in CCCCl 356.2, C-H in CCCC 412.8; ΔH 793.2 - 769.0 = 24.2 kJ/mol

CCCC(C)N + Br → CCCC(N)Br + C; broken C-C in CCCC(C)N 348.5, Br-H in Br 364.7; formed C-Br in CCCC(N)Br 291.9, C-H in C 438.0; ΔH 713.2 - 729.9 = -16.7 kJ/mol

CCCC(C)O + O → CCC(O)C(C)O + [H][H]; broken C-H in CCCC(C)O 416.5, O-H in O 496.4; formed C-O in CCC(O)C(C)O 407.5, H-H in [H][H] 435.4; ΔH 912.9 - 842.9 = 70.0 kJ/mol

CCCC(C)ON=O + CCl → C + CC(CCCCl)ON=O; broken H-C in CCCC(C)ON=O 424.7, C-Cl in CCl 349.7; formed H-C in C 438.0, C-Cl in CC(CCCCl)ON=O 356.9; ΔH 774.4 - 794.9 = -20.5 kJ/mol

CCCC(C)S + O → CC(O)S + CCC; broken C-C in CCCC(C)S 347.8, O-H in O 496.4; formed C-O in CC(O)S 382.0, C-H in CCC 424.1; ΔH 844.2 - 806.1 = 38.1 kJ/mol